Geometry, calculated (gas phase, Å, at the energy minimum)

C#Cc1ncc(NC(=O)[C@H]2C[C@H](CCO)S[C@H]2C(F)(F)F)nn1, C13H13F3N4O2S

Rotational constants (GHz): 0.550, 0.106, 0.099

36
C#Cc1ncc(NC(=O)[C@H]2C[C@H](CCO)S[C@H]2C(F)(F)F)nn1
C -3.97 -3.39 6.21
C -3.41 -2.83 5.31
C -2.75 -2.16 4.23
N -3.44 -1.20 3.57
C -2.81 -0.61 2.58
C -1.49 -1.00 2.28
N -0.71 -0.47 1.25
C -1.08 0.47 0.33
O -2.14 1.05 0.37
C -0.07 0.76 -0.76
C 1.41 0.51 -0.47
C 2.17 0.85 -1.75
C 2.50 2.33 -1.87
C 3.25 2.67 -3.14
O 4.45 1.92 -3.14
S 1.10 0.26 -3.12
C -0.38 0.05 -2.09
C -0.75 -1.42 -1.97
F -1.92 -1.57 -1.33
F 0.16 -2.13 -1.28
F -0.88 -1.98 -3.17
N -0.87 -1.94 2.97
N -1.50 -2.54 3.97
H -4.47 -3.89 7.01
H -3.31 0.16 2.03
H 0.18 -0.93 1.16
H -0.20 1.82 -0.96
H 1.76 1.13 0.36
H 1.59 -0.53 -0.21
H 3.10 0.28 -1.81
H 3.12 2.62 -1.02
H 1.59 2.93 -1.83
H 3.46 3.75 -3.16
H 2.63 2.43 -4.01
H 4.91 2.08 -3.96
H -1.23 0.52 -2.58

C#Cc1ncc(NC(=O)[C@H]2C[C@@H](CCO)S[C@@H]2C(F)(F)F)nn1, C13H13F3N4O2S

Rotational constants (GHz): 0.494, 0.098, 0.089

36
C#Cc1ncc(NC(=O)[C@H]2C[C@@H](CCO)S[C@@H]2C(F)(F)F)nn1
C 0.39 5.58 6.23
C 0.38 4.77 5.35
C 0.38 3.80 4.29
N -0.17 4.17 3.12
C -0.16 3.26 2.16
C 0.42 2.00 2.42
N 0.51 0.95 1.51
C 0.07 0.93 0.21
O -0.50 1.87 -0.31
C 0.31 -0.37 -0.52
C -1.00 -1.13 -0.75
C -0.68 -2.25 -1.73
C -1.91 -2.89 -2.34
C -1.58 -4.01 -3.30
O -0.88 -5.01 -2.56
S 0.36 -1.45 -3.01
C 0.92 -0.12 -1.90
C 2.43 -0.05 -1.84
F 2.80 0.96 -1.02
F 2.97 0.19 -3.03
F 2.98 -1.16 -1.35
N 0.93 1.70 3.60
N 0.92 2.61 4.56
H 0.40 6.30 7.02
H -0.58 3.50 1.20
H 1.00 0.15 1.87
H 0.99 -1.02 0.05
H -1.41 -1.52 0.18
H -1.72 -0.44 -1.20
H -0.08 -3.02 -1.24
H -2.49 -2.13 -2.86
H -2.53 -3.29 -1.53
H -0.96 -3.63 -4.12
H -2.50 -4.42 -3.72
H -0.59 -5.69 -3.17
H 0.57 0.84 -2.28